**Conformers, calculated (isolated molecules, atoms numbered as in the SMILES, hydrogens last, ±0.4 kJ/mol)**

CC(C)(Cl)c1c(Cl)nc(F)c2nonc12:

conformer: shape; energy above the lowest (kJ/mol)
- 1: C1-C2-C5-C6 -174°; 0.0
- 2: C1-C2-C5-C6 -4°; 3.9

CC[C@@](C)(C(=O)Nc1nc[nH]n1)S(=O)(=O)c1cnccc1C(F)F:

conformer: shape | energy above the lowest (kJ/mol)
- 1: C1-C2-C3-C4 -65°; C2-C3-C5-O6 -111°; C3-C5-N7-C8 -179°; C5-N7-C8-N9 -172°; C2-C3-S13-O14 -48°; hydrogen bond N7-H···O14 2.05 Å | 0.0
- 2: C1-C2-C3-C4 -59°; C2-C3-C5-O6 33°; C3-C5-N7-C8 -162°; C5-N7-C8-N9 158°; C2-C3-S13-O14 83° | 6.3
- 3: C1-C2-C3-C4 47°; C2-C3-C5-O6 23°; C3-C5-N7-C8 -174°; C5-N7-C8-N9 -64°; C2-C3-S13-O14 -170° | 7.2
- 4: C1-C2-C3-C4 31°; C2-C3-C5-O6 -16°; C3-C5-N7-C8 180°; C5-N7-C8-N9 175°; C2-C3-S13-O14 168°; hydrogen bond N7-H···O14 2.03 Å | 12.4
- 5: C1-C2-C3-C4 -66°; C2-C3-C5-O6 -121°; C3-C5-N7-C8 176°; C5-N7-C8-N9 -149°; C2-C3-S13-O14 66°; hydrogen bond N7-H···O15 2.03 Å | 16.0